## Reaction energies, computed (isolated molecules, 298.15 K, ±0.6 kcal/mol)

| reaction | type | reaction enthalpy (kcal/mol) | ΔG (kcal/mol) |
| --- | --- | --- | --- |
| SC1C=CCC=C1 + O (water) → OC1CC=CC(S)C1 | addition of water to the C=C bond | -8.4 | 3.2 |
| CP(C)C1C=CC1 + ClCl (chlorine) → CP(C)C1C=CC1Cl + Cl (hydrogen chloride) | chlorination of a saturated carbon | -30.6 | -30.1 |
| C=NOC(=O)CCF + ClCl (chlorine) → C=NOC(=O)CC(F)Cl + Cl (hydrogen chloride) | chlorination of a saturated carbon | -29.9 | -29.4 |
| C1CCN(C2CC2)CC1 + ClCl (chlorine) → ClC1(N2CCCCC2)CC1 + Cl (hydrogen chloride) | chlorination of a saturated carbon | -33.6 | -32.9 |
| CCC1CCCC(O)C1 + C (methane) → CC (ethane) + CC1CCCC(O)C1 | exchange of groups with methane | 2.1 | 1.4 |